**Computed geometry (isolated molecules, Å, at the energy minimum)**

23
C8H10N4O
C 0.17 2.83 1.86
C -0.48 0.78 1.24
H 1.30 4.00 0.47
H -1.60 -3.08 0.60
N -1.12 -0.45 1.36
C 0.80 3.06 0.65
C 0.78 2.06 -0.33
C -0.14 -0.38 -0.77
H 0.18 3.59 2.63
H 0.36 -1.84 0.75
N 0.83 -2.18 -2.04
H 1.52 -2.58 -2.65
N -1.42 -2.39 -0.12
C 0.98 -0.89 -1.67
H 1.28 2.18 -1.28
H -1.17 -0.80 2.31
H -1.02 -0.24 -1.41
N -0.47 1.70 2.19
H 0.06 -2.72 -1.69
H -2.32 -1.99 -0.37
C -0.54 -1.35 0.36
C 0.13 0.89 -0.02
O 1.89 -0.18 -2.05
SMILES: NC(=O)[C@@H]1c2cccnc2N[C@H]1N

40
C16H17N3O3S
C 4.34 0.24 0.10
C -0.07 0.19 0.44
C 1.28 -0.05 -1.74
C -0.06 0.22 -1.08
C -4.14 -2.14 0.20
H 3.85 2.90 -2.30
H -0.75 -0.55 -1.44
C -4.16 -0.22 1.67
N 3.05 1.06 2.34
H -1.99 1.13 0.70
O -2.16 -0.92 0.46
H 1.94 1.96 -1.37
H 4.82 0.60 3.27
O 1.67 -1.37 -1.42
H 0.44 -0.70 0.80
C -1.48 0.20 0.99
N 4.06 2.05 -2.79
H -6.03 0.19 2.62
H -7.21 -1.71 1.56
H 2.46 -1.54 -1.96
N 4.98 0.16 1.27
C -5.51 -0.47 1.94
O 3.73 -0.17 -3.02
H -1.45 0.15 2.08
C -3.48 -1.06 0.80
H -3.66 0.61 2.15
C 3.45 0.89 -2.47
H -0.44 1.19 -1.42
C 2.42 1.10 1.17
C 2.39 0.96 -1.38
C 3.04 0.75 -0.03
H -3.58 -2.77 -0.47
S 0.74 1.63 1.22
H 4.81 2.03 -3.45
H 1.12 0.04 -2.82
C -5.47 -2.37 0.47
C -6.17 -1.53 1.35
C 4.31 0.61 2.32
H -5.98 -3.20 0.01
H 4.88 -0.11 -0.77
SMILES: NC(=O)[C@@H]1c2cncnc2S[C@@H](COc2ccccc2)C[C@@H]1O

40
C16H17N3O3S
H -2.96 0.79 0.36
C -0.89 1.33 0.42
N -3.67 -2.68 2.58
C -1.33 -2.89 -0.99
C -1.74 -0.79 2.15
C -2.07 -1.67 1.11
O -1.69 -2.98 -2.16
C -1.38 -1.58 -0.22
H -1.10 2.34 0.75
H -1.27 -1.08 -2.74
H 0.14 1.95 -1.36
C -2.00 -0.48 -1.08
O -1.23 -0.25 -2.25
H 4.51 1.59 -2.89
H -0.34 -1.30 -0.03
N -0.83 -3.95 -0.32
H -3.64 -1.94 4.50
H -2.38 1.60 -1.07
H 2.21 1.29 -2.11
C 5.19 2.55 -1.10
S -0.51 0.46 2.00
C -3.09 -2.58 1.39
H -3.01 -0.80 -1.37
N -2.29 -0.90 3.36
H 3.22 3.17 1.61
H 6.20 2.69 -1.45
C -3.21 -1.85 3.51
H 5.55 3.48 0.81
C 2.93 1.76 -1.46
O 1.32 2.09 0.34
H -3.43 -3.27 0.62
C 3.52 2.83 0.63
C 4.82 3.00 0.17
H 0.73 0.41 -0.70
C 2.58 2.21 -0.19
H -0.75 -4.83 -0.79
C 4.24 1.94 -1.90
C -2.13 0.84 -0.33
H -0.57 -3.88 0.65
C 0.36 1.40 -0.44
SMILES: NC(=O)[C@@H]1c2cncnc2S[C@@H](COc2ccccc2)C[C@H]1O

40
C16H17N3O3S
C 0.56 -3.42 -1.34
H 1.11 1.78 3.32
O 0.71 -2.12 -0.92
C -0.57 -5.22 -2.44
N 1.61 4.76 0.97
S -1.07 1.33 -1.45
H 2.09 5.52 1.43
H 0.41 -7.13 -2.39
H 1.03 2.48 -0.12
H 0.35 -0.89 1.20
O 0.53 1.14 2.90
H -1.28 -1.54 -0.84
H -1.02 0.20 1.21
C -3.36 3.58 0.68
H -0.85 4.08 2.65
C 0.87 1.14 1.54
C 0.67 2.53 0.91
H 2.33 -6.28 -1.08
H -1.42 -5.58 -3.01
C -1.41 3.69 1.80
C -0.53 -3.88 -2.07
H -1.33 -3.22 -2.36
C -1.62 2.39 -0.16
C 0.07 0.13 -0.65
C 0.01 0.09 0.87
C -0.32 -1.21 -1.26
H 1.09 0.35 -0.98
C 0.45 -6.09 -2.09
N -2.90 2.75 -0.26
C -0.79 2.89 0.86
H 1.09 4.94 0.13
N -2.70 4.05 1.73
C 1.59 -4.28 -0.98
O 2.06 3.38 2.69
H 2.42 -3.90 -0.41
H 1.93 0.88 1.41
C 1.53 -5.62 -1.36
H -0.42 -1.13 -2.34
H -4.40 3.88 0.58
C 1.50 3.58 1.62
SMILES: NC(=O)[C@@H]1c2cncnc2S[C@H](COc2ccccc2)C[C@@H]1O

40
C16H17N3O3S
C -0.27 1.29 -4.51
C 1.35 -0.47 -4.18
H 0.71 -1.23 -1.65
C -1.19 -0.47 2.70
C -0.09 0.55 2.80
H 2.02 -0.03 -1.48
H -0.95 2.01 -4.08
H -1.18 -1.08 4.76
H -1.08 2.22 5.53
C -3.20 -2.21 2.51
N -1.11 1.77 4.64
H 0.86 0.12 -7.49
C -1.64 -1.21 3.78
C 0.03 1.21 4.17
C 0.46 0.17 -0.03
H 2.16 -1.33 -5.96
C 0.75 0.22 -6.42
H -4.05 -2.88 2.44
H 1.93 -1.11 -3.53
H 1.54 -0.80 3.11
O 2.24 0.95 2.28
C 1.16 -0.71 1.00
C 0.93 -0.18 -1.42
H -1.98 1.67 4.16
C -0.13 1.16 -5.88
H 0.70 1.21 0.15
C 0.47 0.47 -3.66
H -0.32 1.36 2.09
C 1.48 -0.59 -5.56
O 1.08 1.27 4.78
S -1.37 -0.02 -0.07
C 1.25 -0.05 2.37
H -0.71 1.79 -6.54
O 0.26 0.67 -2.32
H 2.18 -0.89 0.68
N -2.64 -2.09 3.71
H 0.66 -1.68 1.07
H 2.33 1.31 3.17
N -2.83 -1.61 1.39
C -1.80 -0.76 1.47
SMILES: NC(=O)[C@@H]1c2cncnc2S[C@H](COc2ccccc2)C[C@H]1O

16
C5H6N4O
O -0.03 -0.83 1.59
H -1.85 -0.63 3.23
H 1.23 -0.92 0.35
C -0.60 0.82 -0.88
C -1.34 0.67 0.23
C 0.68 0.28 -1.26
N 1.48 -0.57 -0.57
H -1.00 1.47 -1.65
H 3.38 -1.40 -1.12
C 2.55 -0.77 -1.37
H -2.82 0.45 2.29
H -2.28 1.20 0.26
N -2.00 -0.10 2.39
C -1.04 -0.15 1.43
N 1.23 0.58 -2.43
N 2.42 -0.09 -2.49
SMILES: NC(=O)/C=C\c1nnc[nH]1